## Reaction energies (computed, isolated molecules, 298.15 K, ±0.7 kcal/mol)

| reaction | type | ΔH (kcal/mol) | Gibbs energy of reaction (kcal/mol) | log10 K |
| --- | --- | --- | --- | --- |
| CC1CCCCC1C=O + ClCl ⇌ CC1CCC(Cl)CC1C=O + Cl | chlorination of a saturated carbon | -31.6 | -30.8 | 22.5 |
| OC1C=CCC1 + O ⇌ OC1CCCC1O | addition of water to the C=C bond | -9.8 | 1.3 | -0.9 |
| C#CCC(=O)c1cccc(N)c1 + [H][H] ⇌ C=CCC(=O)c1cccc(N)c1 | hydrogenation of the C#C bond to C=C | -41.4 | -32.7 | 24.0 |
| Nc1ccc(CCC[N+](=O)[O-])cc1 + C ⇌ CCC[N+](=O)[O-] + Cc1ccc(N)cc1 | exchange of groups with methane | 4.1 | 0.7 | -0.5 |
| NCC(=O)NCS + ClCl ⇌ NC(Cl)C(=O)NCS + Cl | chlorination of a saturated carbon | -30.4 | -29.9 | 21.9 |
| Cc1ccc(C2CCC2)cc1 + ClCl ⇌ ClCc1ccc(C2CCC2)cc1 + Cl | chlorination of a saturated carbon | -27.5 | -26.5 | 19.4 |